## Bond dissociation enthalpies, calculated (gas phase, 298.15 K, ±2 kJ/mol)

### CON1CC(C=O)CC1=O

bond	radicals formed	bond dissociation enthalpy (kJ/mol)
C-O	[CH3] (methyl radical) + [O]N1CC(C=O)CC1=O	244.5
N-O	C[O] (methoxy radical) + O=CC1C[N]C(=O)C1	252.5
C-C	CON1C[CH]CC1=O + [CH]=O (formyl radical)	339.6
C-H	[CH2]ON1CC(C=O)CC1=O + [H] (hydrogen atom)	415.4
C-H	CON1[CH]C(C=O)CC1=O + [H] (hydrogen atom)	390.5
C-H	CON1C[C](C=O)CC1=O + [H] (hydrogen atom)	370.1
C-H	CON1CC([C]=O)CC1=O + [H] (hydrogen atom)	376.5
C-H	CON1CC(C=O)[CH]C1=O + [H] (hydrogen atom)	399.4

### O=C(O)c1cc(S)ccn1

bond	radicals formed	bond dissociation enthalpy (kJ/mol)
C-O	O=[C]c1cc(S)ccn1 + [OH] (hydroxyl radical)	473.5
C-C	O=[C]O + Sc1c[c]ncc1	429.9
C-S	O=C(O)c1c[c]ccn1 + [SH] (sulfanyl radical)	370.5
O-H	[O]C(=O)c1cc(S)ccn1 + [H] (hydrogen atom)	473.6
C-H	O=C(O)c1[c]c(S)ccn1 + [H] (hydrogen atom)	485.0
S-H	O=C(O)c1cc([S])ccn1 + [H] (hydrogen atom)	358.6
C-H	O=C(O)c1cc(S)[c]cn1 + [H] (hydrogen atom)	479.6
C-H	O=C(O)c1cc(S)c[c]n1 + [H] (hydrogen atom)	457.8

### CNc1ncccc1Cl

bond	radicals formed	bond dissociation enthalpy (kJ/mol)
C-N	[CH3] (methyl radical) + [NH]c1ncccc1Cl	331.4
C-N	C[NH] + Clc1[c]nccc1	437.3
C-Cl	CNc1[c]cccn1 + [Cl] (chlorine atom)	408.0
C-H	[CH2]Nc1ncccc1Cl + [H] (hydrogen atom)	384.9
N-H	C[N]c1ncccc1Cl + [H] (hydrogen atom)	397.8
C-H	CNc1n[c]ccc1Cl + [H] (hydrogen atom)	451.4
C-H	CNc1nc[c]cc1Cl + [H] (hydrogen atom)	479.3
C-H	CNc1ncc[c]c1Cl + [H] (hydrogen atom)	475.4

### COC(=O)c1cc(C#N)cc(SC)c1

bond	radicals formed	bond dissociation enthalpy (kJ/mol)
C-O	[CH3] (methyl radical) + CSc1cc(C#N)cc(C([O])=O)c1	373.1
C-O	C[O] (methoxy radical) + CSc1cc([C]=O)cc(C#N)c1	425.3
C-C	CO[C]=O + CSc1c[c]cc(C#N)c1	450.5
C-C	COC(=O)c1c[c]cc(SC)c1 + [C]#N	556.0
C-S	COC(=O)c1c[c]cc(C#N)c1 + C[S]	365.7
C-S	COC(=O)c1cc([S])cc(C#N)c1 + [CH3] (methyl radical)	293.0
C-H	[CH2]OC(=O)c1cc(C#N)cc(SC)c1 + [H] (hydrogen atom)	416.4
C-H	COC(=O)c1[c]c(C#N)cc(SC)c1 + [H] (hydrogen atom)	486.5
C-H	COC(=O)c1cc(C#N)[c]c(SC)c1 + [H] (hydrogen atom)	478.2
C-H	[CH2]Sc1cc(C#N)cc(C(=O)OC)c1 + [H] (hydrogen atom)	397.9
C-H	COC(=O)c1[c]c(SC)cc(C#N)c1 + [H] (hydrogen atom)	479.6

### FC(F)(F)OC12CCNCC1NC2

bond	radicals formed	bond dissociation enthalpy (kJ/mol)
C-F	[F] (fluorine atom) + F[C](F)OC12CCNCC1NC2	528.8
C-O	F[C](F)F + [O]C12CCNCC1NC2	419.4
C-O	[O]C(F)(F)F + C1C[C]2CNC2CN1	428.6
C-H	FC(F)(F)OC12[CH]CNCC1NC2 + [H] (hydrogen atom)	406.3
C-H	FC(F)(F)OC12C[CH]NCC1NC2 + [H] (hydrogen atom)	383.3
N-H	FC(F)(F)OC12CC[N]CC1NC2 + [H] (hydrogen atom)	397.5
C-H	FC(F)(F)OC12CCN[CH]C1NC2 + [H] (hydrogen atom)	376.4
C-H	FC(F)(F)OC12CCNC[C]1NC2 + [H] (hydrogen atom)	400.4
N-H	FC(F)(F)OC12CCNCC1[N]C2 + [H] (hydrogen atom)	397.4
C-H	FC(F)(F)OC12[CH]NC1CNCC2 + [H] (hydrogen atom)	405.4

### CCC(=O)OC(=O)CP(C)C

bond	radicals formed	bond dissociation enthalpy (kJ/mol)
C-C	[CH3] (methyl radical) + [CH2]C(=O)OC(=O)CP(C)C	358.3
C-C	[CH2]C (ethyl radical) + CP(C)CC(=O)O[C]=O	375.6
C-O	CC[C]=O + CP(C)CC([O])=O	373.7
C-O	CCC([O])=O + CP(C)C[C]=O	375.9
C-C	CCC(=O)O[C]=O + [CH2]P(C)C	359.7
C-P	[CH2]C(=O)OC(=O)CC + C[P]C	294.8
C-P	CCC(=O)OC(=O)C[P]C + [CH3] (methyl radical)	314.0
C-H	[CH2]CC(=O)OC(=O)CP(C)C + [H] (hydrogen atom)	427.1
C-H	C[CH]C(=O)OC(=O)CP(C)C + [H] (hydrogen atom)	389.3
C-H	CCC(=O)OC(=O)[CH]P(C)C + [H] (hydrogen atom)	379.5
C-H	[CH2]P(C)CC(=O)OC(=O)CC + [H] (hydrogen atom)	409.7